Enthalpies of isomers of C14H19N, calculated (isolated molecules, 298.15 K, ±1 kJ/mol):

isomer,ΔH relative to the lowest isomer listed (kJ/mol)
C=CCCN(C)/C=C/c1ccc(C)cc1,0
C=CCCN(C)/C=C\c1ccc(C)cc1,17